One bond to hydrogen stretched or pressed: calculated positions (pm) and forces (nN, ±0.014); atoms in the order of the SMILES, hydrogens last

molecule	bond	relaxed length (pm)	length (pm)	force on H, away from its neighbour (nN)	energy above the relaxed shape (zJ)
COCC[C@H](OC(C)=O)c1ccccc1	C11–H27	108.3	129.8	-6.660	88

# COCC[C@H](OC(C)=O)c1ccccc1

atom x y z Fx Fy Fz
C1 198.5 -178.8 -289.2 0.035 -0.034 -0.037
O2 185.8 -149.3 -152.2 -0.001 -0.001 0.016
C3 69.2 -207.4 -97.7 -0.023 0.004 0.013
C4 59.6 -168.6 48.1 0.037 -0.019 0.028
C5 57.6 -17.7 67.3 -0.018 -0.046 0.054
O6 46.6 2.4 209.9 0.073 0.025 -0.006
C7 85.7 123.6 254.4 -0.019 -0.039 0.013
C8 62.3 136.1 402.1 0.005 0.018 -0.055
O9 131.9 209.2 183.6 -0.003 0.006 -0.001
C10 -57.1 48.6 -4.1 0.000 -0.238 0.337
C11 -188.1 30.2 39.9 -1.071 -3.176 4.812
C12 -294.1 87.8 -29.0 -0.209 -0.159 0.292
C13 -270.2 163.9 -143.1 0.180 -0.058 0.035
C14 -139.6 182.5 -187.4 -0.020 0.027 -0.028
C15 -33.6 125.3 -117.9 -0.152 0.014 0.011
H16 113.4 -139.9 -345.9 -0.002 0.009 0.000
H17 289.9 -131.8 -324.6 -0.028 -0.007 0.016
H18 205.0 -286.9 -305.7 0.000 0.035 -0.004
H19 73.5 -316.5 -107.5 -0.001 0.003 0.002
H20 -18.9 -172.1 -152.7 0.010 -0.003 0.002
H21 -31.6 -211.4 90.2 -0.005 0.009 -0.003
H22 144.5 -209.6 102.9 -0.019 0.026 -0.024
H23 151.2 25.6 33.3 0.028 0.023 -0.012
H24 113.3 224.3 439.2 0.007 0.005 0.012
H25 -44.7 145.9 419.8 -0.019 -0.004 0.002
H26 96.7 47.0 453.7 0.011 -0.017 0.014
H27 -210.5 -40.1 146.7 1.179 3.605 -5.474
H28 -395.4 73.7 6.2 0.024 0.004 -0.022
H29 -352.6 208.6 -196.6 -0.038 0.011 0.002
H30 -120.4 242.4 -275.3 0.004 -0.010 0.005
H31 68.2 140.6 -151.0 0.037 -0.014 0.004